Calculated conformers (gas phase, atoms numbered as in the SMILES, hydrogens last, from a machine-learned potential, ±0.1 kcal/mol):

CNCc1nnc(S)[nH]1

conformer	shape	relative energy (kcal/mol)
1	C1-N2-C3-C4 -77°; N2-C3-C4-N5 148°; N6-C7-S8-H16 -1°	0.00
2	C1-N2-C3-C4 -175°; N2-C3-C4-N5 -143°; N6-C7-S8-H16 3°	0.41
3	C1-N2-C3-C4 -78°; N2-C3-C4-N5 149°; N6-C7-S8-H16 98°	0.70
4	C1-N2-C3-C4 -175°; N2-C3-C4-N5 -146°; N6-C7-S8-H16 -100°	1.12

CNCc1nnc[nH]1

conformer	shape	relative energy (kcal/mol)
1	C1-N2-C3-C4 77°; N2-C3-C4-N5 -148°	0.00
2	C1-N2-C3-C4 -175°; N2-C3-C4-N5 -146°	0.39
3	C1-N2-C3-C4 -61°; N2-C3-C4-N5 -51°	2.52
4	C1-N2-C3-C4 59°; N2-C3-C4-N5 -103°	3.07

CNCc1nnon1

conformer	shape	relative energy (kcal/mol)
1	C1-N2-C3-C4 60°; N2-C3-C4-N5 61°	0.00
2	C1-N2-C3-C4 177°; N2-C3-C4-N5 -55°	0.84
3	C1-N2-C3-C4 62°; N2-C3-C4-N5 -86°	0.91
4	C1-N2-C3-C4 -78°; N2-C3-C4-N5 -75°	1.18
5	C1-N2-C3-C4 -82°; N2-C3-C4-N5 72°	1.68

CNCc1oc(OC)nc1C(=O)N[C@H]1CCSCNC1

conformer	shape	relative energy (kcal/mol)
1	C1-N2-C3-C4 -179°; N2-C3-C4-O5 -116°; O5-C6-O7-C8 180°; N9-C10-C11-O12 177°; C10-C11-N13-C14 -180°; hydrogen bond N2-H···O12 2.21 Å	0.00
2	C1-N2-C3-C4 86°; N2-C3-C4-O5 -67°; O5-C6-O7-C8 179°; N9-C10-C11-O12 -176°; C10-C11-N13-C14 -177°	0.58
3	C1-N2-C3-C4 61°; N2-C3-C4-O5 72°; O5-C6-O7-C8 180°; N9-C10-C11-O12 -179°; C10-C11-N13-C14 -179°	0.89
4	C1-N2-C3-C4 58°; N2-C3-C4-O5 -119°; O5-C6-O7-C8 180°; N9-C10-C11-O12 178°; C10-C11-N13-C14 180°; hydrogen bond N2-H···O12 2.22 Å	0.90

CNCc1sccc1OCc1onnc1C(=O)F

conformer	shape	relative energy (kcal/mol)
1	C1-N2-C3-C4 -178°; N2-C3-C4-S5 70°; C7-C8-O9-C10 -78°; C8-O9-C10-C11 -92°; O9-C10-C11-O12 -82°	0.00
2	C1-N2-C3-C4 -70°; N2-C3-C4-S5 107°; C7-C8-O9-C10 -54°; C8-O9-C10-C11 -58°; O9-C10-C11-O12 109°	0.28
3	C1-N2-C3-C4 -74°; N2-C3-C4-S5 -41°; C7-C8-O9-C10 -61°; C8-O9-C10-C11 -58°; O9-C10-C11-O12 -62°	1.31
4	C1-N2-C3-C4 -60°; N2-C3-C4-S5 111°; C7-C8-O9-C10 52°; C8-O9-C10-C11 59°; O9-C10-C11-O12 60°	1.34
5	C1-N2-C3-C4 -63°; N2-C3-C4-S5 105°; C7-C8-O9-C10 -23°; C8-O9-C10-C11 -171°; O9-C10-C11-O12 -109°	2.71

CNCc1sccc1SCC(F)(F)F

conformer	shape	relative energy (kcal/mol)
1	C1-N2-C3-C4 -176°; N2-C3-C4-S5 94°; C7-C8-S9-C10 -109°; C8-S9-C10-C11 79°; S9-C10-C11-F12 60°	0.00
2	C1-N2-C3-C4 -71°; N2-C3-C4-S5 102°; C7-C8-S9-C10 -106°; C8-S9-C10-C11 79°; S9-C10-C11-F12 179°	0.20
3	C1-N2-C3-C4 -61°; N2-C3-C4-S5 -75°; C7-C8-S9-C10 -78°; C8-S9-C10-C11 -83°; S9-C10-C11-F12 -178°	1.24
4	C1-N2-C3-C4 59°; N2-C3-C4-S5 -108°; C7-C8-S9-C10 -98°; C8-S9-C10-C11 84°; S9-C10-C11-F12 60°	1.52
5	C1-N2-C3-C4 -175°; N2-C3-C4-S5 -91°; C7-C8-S9-C10 -74°; C8-S9-C10-C11 -82°; S9-C10-C11-F12 -58°	1.55